**Conformers of CSCO[C@]1(NCc2nnco2)[C@H](SC)C[C@H](C)[C@@H]1F, computed (isolated molecules, atoms numbered as in the SMILES, hydrogens last, machine-learned potential, ±0.4 kJ/mol)**

conformer,shape,ΔE (kJ/mol)
1,C1-S2-C3-O4 73°; S2-C3-O4-C5 65°; C3-O4-C5-N6 -82°; O4-C5-N6-C7 -56°; C5-N6-C7-C8 167°,0.0
2,C1-S2-C3-O4 -66°; S2-C3-O4-C5 -123°; C3-O4-C5-N6 49°; O4-C5-N6-C7 65°; C5-N6-C7-C8 -161°,6.4
3,C1-S2-C3-O4 -137°; S2-C3-O4-C5 62°; C3-O4-C5-N6 -90°; O4-C5-N6-C7 -64°; C5-N6-C7-C8 49°,9.7
4,C1-S2-C3-O4 -68°; S2-C3-O4-C5 -105°; C3-O4-C5-N6 53°; O4-C5-N6-C7 72°; C5-N6-C7-C8 -178°,11.8
5,C1-S2-C3-O4 70°; S2-C3-O4-C5 155°; C3-O4-C5-N6 49°; O4-C5-N6-C7 62°; C5-N6-C7-C8 -147°,12.9